**Computed bond strengths (gas phase, 298.15 K, ±0.02 eV)**

**NCCBr**

| bond | radicals formed | bond dissociation enthalpy (eV) |
| --- | --- | --- |
| C-Br | [CH2]CN + [Br] (bromine atom) | 3.134 |
| C-C | [CH2]N + [CH2]Br | 3.619 |
| C-N | [NH2] (amino radical) + [CH2]CBr | 3.657 |
| C-H | N[CH]CBr + [H] (hydrogen atom) | 3.754 |
| C-H | NC[CH]Br + [H] (hydrogen atom) | 4.302 |
| N-H | [NH]CCBr + [H] (hydrogen atom) | 4.369 |

**NCCC(F)(F)F**

| bond | radicals formed | bond dissociation enthalpy (eV) |
| --- | --- | --- |
| C-C | [CH2]N + [CH2]C(F)(F)F | 3.708 |
| C-N | [NH2] (amino radical) + [CH2]CC(F)(F)F | 3.731 |
| C-H | N[CH]CC(F)(F)F + [H] (hydrogen atom) | 3.963 |
| N-H | [NH]CCC(F)(F)F + [H] (hydrogen atom) | 4.328 |
| C-C | [CH2]CN + F[C](F)F | 4.402 |
| C-H | NC[CH]C(F)(F)F + [H] (hydrogen atom) | 4.433 |
| C-F | NCC[C](F)F + [F] (fluorine atom) | 5.519 |

**NCCC(N)CF**

| bond | radicals formed | bond dissociation enthalpy (eV) |
| --- | --- | --- |
| C-C | [CH2]CN + N[CH]CF | 3.564 |
| C-C | [CH2]N + [CH2]C(N)CF | 3.580 |
| C-N | [NH2] (amino radical) + [CH2]CC(N)CF | 3.709 |
| C-C | N[CH]CCN + [CH2]F | 3.733 |
| C-N | NCC[CH]CF + [NH2] (amino radical) | 3.776 |
| C-H | N[CH]CC(N)CF + [H] (hydrogen atom) | 3.908 |
| C-H | NCC[C](N)CF + [H] (hydrogen atom) | 3.927 |
| N-H | [NH]CCC(N)CF + [H] (hydrogen atom) | 4.306 |
| C-H | NC[CH]C(N)CF + [H] (hydrogen atom) | 4.335 |
| C-H | NCCC(N)[CH]F + [H] (hydrogen atom) | 4.346 |
| N-H | [NH]C(CF)CCN + [H] (hydrogen atom) | 4.358 |
| C-F | [CH2]C(N)CCN + [F] (fluorine atom) | 4.935 |

**NCCc1cccs1**

| bond | radicals formed | bond dissociation enthalpy (eV) |
| --- | --- | --- |
| C-C | [CH2]N + [CH2]c1cccs1 | 2.977 |
| C-H | NC[CH]c1cccs1 + [H] (hydrogen atom) | 3.732 |
| C-N | [NH2] (amino radical) + [CH2]Cc1cccs1 | 3.769 |
| C-H | N[CH]Cc1cccs1 + [H] (hydrogen atom) | 3.983 |
| N-H | [NH]CCc1cccs1 + [H] (hydrogen atom) | 4.369 |
| C-C | [CH2]CN + [c]1cccs1 | 4.733 |
| C-H | NCCc1c[c]cs1 + [H] (hydrogen atom) | 4.997 |
| C-H | NCCc1[c]ccs1 + [H] (hydrogen atom) | 5.006 |
| C-H | NCCc1cc[c]s1 + [H] (hydrogen atom) | 5.096 |

**C#CC(O)CC=O**

| bond | radicals formed | bond dissociation enthalpy (eV) |
| --- | --- | --- |
| C-C | C#C[CH]O + [CH2]C=O | 2.979 |
| C-O | C#C[CH]CC=O + [OH] (hydroxyl radical) | 3.609 |
| C-H | C#C[C](O)CC=O + [H] (hydrogen atom) | 3.641 |
| C-C | C#CC([CH2])O + [CH]=O (formyl radical) | 3.713 |
| C-H | C#CC(O)C[C]=O + [H] (hydrogen atom) | 3.904 |
| C-H | C#CC(O)[CH]C=O + [H] (hydrogen atom) | 4.074 |
| O-H | C#CC([O])CC=O + [H] (hydrogen atom) | 4.721 |
| C-C | [C]#C + O=CC[CH]O | 5.112 |
| C-H | [C]#CC(O)CC=O + [H] (hydrogen atom) | 5.783 |

**C#CC(O)CCC#N**

| bond | radicals formed | bond dissociation enthalpy (eV) |
| --- | --- | --- |
| C-C | C#C[CH]O + [CH2]CC#N | 3.337 |
| C-O | C#C[CH]CCC#N + [OH] (hydroxyl radical) | 3.612 |
| C-H | C#C[C](O)CCC#N + [H] (hydrogen atom) | 3.637 |
| C-C | C#CC([CH2])O + [CH2]C#N | 3.712 |
| C-H | C#CC(O)C[CH]C#N + [H] (hydrogen atom) | 4.070 |
| C-H | C#CC(O)[CH]CC#N + [H] (hydrogen atom) | 4.469 |
| O-H | C#CC([O])CCC#N + [H] (hydrogen atom) | 4.691 |
| C-C | [C]#C + N#CCC[CH]O | 5.177 |
| C-C | C#CC(O)C[CH2] + [C]#N | 5.270 |
| C-H | [C]#CC(O)CCC#N + [H] (hydrogen atom) | 5.789 |

**C#CCC(O)CC#C**

| bond | radicals formed | bond dissociation enthalpy (eV) |
| --- | --- | --- |
| C-C | C#C[CH2] + C#CC[CH]O | 3.351 |
| C-H | C#C[CH]C(O)CC#C + [H] (hydrogen atom) | 3.949 |
| C-H | C#CC[C](O)CC#C + [H] (hydrogen atom) | 4.151 |
| C-O | C#CC[CH]CC#C + [OH] (hydroxyl radical) | 4.298 |
| O-H | C#CCC([O])CC#C + [H] (hydrogen atom) | 4.712 |
| C-C | [C]#C + C#CCC([CH2])O | 5.489 |
| C-H | [C]#CCC(O)CC#C + [H] (hydrogen atom) | 5.771 |

**C#CCC(O)CC#N**

| bond | radicals formed | bond dissociation enthalpy (eV) |
| --- | --- | --- |
| C-C | C#C[CH2] + N#CC[CH]O | 3.378 |
| C-C | C#CC[CH]O + [CH2]C#N | 3.519 |
| C-H | C#C[CH]C(O)CC#N + [H] (hydrogen atom) | 3.951 |
| C-H | C#CCC(O)[CH]C#N + [H] (hydrogen atom) | 4.103 |
| C-H | C#CC[C](O)CC#N + [H] (hydrogen atom) | 4.151 |
| C-O | C#CC[CH]CC#N + [OH] (hydroxyl radical) | 4.272 |
| O-H | C#CCC([O])CC#N + [H] (hydrogen atom) | 4.726 |
| C-C | C#CCC([CH2])O + [C]#N | 5.279 |
| C-C | [C]#C + [CH2]C(O)CC#N | 5.496 |
| C-H | [C]#CCC(O)CC#N + [H] (hydrogen atom) | 5.783 |